Geometry, computed (isolated molecules, Å, at the energy minimum)

42
C17H19N3O2S
H 0.1325 1.3537 3.0239
H -2.9648 -0.8246 -0.7553
N -3.4486 2.0990 1.7688
H -1.3897 -0.6270 3.1388
C 0.7819 -0.4138 -1.9179
C -0.5683 2.4762 -1.2068
C -4.1844 1.0123 1.8213
N 3.3538 -1.1982 0.0212
H 4.5365 -2.8837 -0.9379
C 0.4407 -0.8224 0.5377
H -4.7036 -0.9333 1.0325
C -4.0578 -0.0731 0.9278
H -1.9225 4.1297 1.4471
O 3.4690 0.0386 -0.7127
C 0.8664 0.3973 1.1471
H 0.1771 2.6070 -1.9796
H 3.1293 -1.7977 -2.5906
C -1.2799 1.3006 -1.1505
C -2.5112 2.1797 0.7798
H -0.2007 4.4093 -0.3273
C 2.3250 -2.0270 -0.6054
N -0.7044 -0.5112 2.4171
H 1.1658 -0.8446 -2.8421
H -1.1165 -2.2494 1.2459
H 2.9994 -0.9015 0.9260
C -2.2950 1.1385 -0.1621
H 2.2160 -2.8577 0.0993
O 4.0566 -3.3694 -1.6169
S -0.9404 0.0109 -2.3213
H 1.5991 1.0871 0.7622
C -3.1086 -0.0126 -0.0570
H 4.4093 0.0889 -0.8961
H 1.3346 0.5017 -1.7285
C -1.7321 3.3584 0.7148
C -0.7858 3.5025 -0.2651
H 2.1724 -3.2666 -2.3565
C 2.8991 -2.6029 -1.8881
C 0.9147 -1.4076 -0.7581
C -0.5287 -1.3547 1.3550
H -4.9282 0.9761 2.6091
C 0.1336 0.5623 2.2964
H 0.2582 -2.2508 -0.9959

Structure: OC[C@@H](NO)[C@H](CSc1cccc2ncccc12)c1cc[nH]c1

21
C7H9BrN2O2
H 0.6057 2.7413 -0.3504
H 1.1050 -2.1688 2.6809
H -1.6144 1.4277 0.7033
Br -0.9479 -1.5213 -2.5687
C 0.6033 -0.7068 1.1786
O 2.1556 1.6039 -0.6356
H -2.4685 3.0016 -0.7852
O -1.5933 2.6609 -0.9728
N 0.8689 1.8151 -0.0305
C 0.7286 -1.9936 1.6842
C -1.4669 1.3766 -0.3794
H 2.7145 1.3852 0.1127
C 0.3604 -3.0573 0.8762
H 0.8822 0.1583 1.7640
C -0.0581 0.8847 -0.6641
H 0.0956 0.8693 -1.7457
H 0.4461 -4.0792 1.2193
C -0.2328 -1.6636 -0.8121
C 0.1160 -0.5064 -0.1093
H -2.1808 0.6688 -0.8042
N -0.1194 -2.8962 -0.3612

Structure: OC[C@@H](NO)c1cccnc1Br